**Reaction thermochemistry, computed (gas phase, 298.15 K, machine-learned potential, ±3 kJ/mol)**

reaction: ΔH (kJ/mol)
CC(C)C(C)Cc1ccccc1 + methane (C) ⇌ ethane (CC) + CC(C)CCc1ccccc1: 13
CC(C)C(C)Cc1ccccc1 + chlorine (ClCl) ⇌ CC(CCl)C(C)Cc1ccccc1 + hydrogen chloride (Cl): -121